# Reaction energies (computed, gas phase, 298.15 K, ±0.03 eV)

reaction	ΔH (eV)	Gibbs energy of reaction (eV)
CC(C)c1nc(CN)cs1 + ClCl = CC(C)c1nc(CN)c(Cl)s1 + Cl	-1.075	-1.054
CC(C)c1nc(CN)cs1 + ClCl = CC(C)(Cl)c1nc(CN)cs1 + Cl	-1.343	-1.290
CC(C)c1nc(CN)cs1 + ClCl = CC(CCl)c1nc(CN)cs1 + Cl	-1.237	-1.205
CC(C)c1nc(CN)cs1 + C = CCC + Cc1nc(CN)cs1	0.195	0.091
CC(C)c1nc(CO)cs1 = CC(C)c1nc(C=O)cs1 + [H][H]	0.697	0.331
CC(C)c1nc(CO)cs1 + ClCl = CC(C)c1nc(CO)c(Cl)s1 + Cl	-1.065	-1.046
CC(C)c1nc(CO)cs1 + ClCl = CC(C)(Cl)c1nc(CO)cs1 + Cl	-1.344	-1.293
CC(C)c1nc(CO)cs1 + C = CO + Cc1csc(C(C)C)n1	0.213	0.125
CC(C)c1nc(Cc2ccccc2)cs1 + ClCl = CC(C)(Cl)c1nc(Cc2ccccc2)cs1 + Cl	-1.332	-1.273
CC(C)c1nc(Cc2ccccc2)cs1 + ClCl = CC(C)c1nc(C(Cl)c2ccccc2)cs1 + Cl	-1.195	-1.156
CC(C)c1nc(Cc2ccccc2)cs1 + C = CCC + Cc1nc(Cc2ccccc2)cs1	0.193	0.081
CC(C)c1nc(Cc2ccccc2)cs1 + ClCl = CC(C)c1nc(Cc2ccccc2)c(Cl)s1 + Cl	-1.077	-1.047
CC(C)c1nc(N(C)C)cs1 + O[N+](=O)[O-] = CC(C)c1nc(N(C)C)c([N+](=O)[O-])s1 + O	-1.076	-1.010
CC(C)c1nc(N(C)C)cs1 + ClCl = CC(C)c1nc(N(C)CCl)cs1 + Cl	-1.465	-1.428
CC(C)c1nc(N(C)C)cs1 + C = CC + CCc1nc(N(C)C)cs1	0.194	0.143
CC(C)c1nc(N(C)C)cs1 + ClCl = CN(C)c1csc(C(C)(C)Cl)n1 + Cl	-1.358	-1.306
CC(C)c1nc([N+](=O)[O-])cs1 + ClCl = CC(C)c1nc([N+](=O)[O-])c(Cl)s1 + Cl	-0.881	-0.858
CC(C)c1nc([N+](=O)[O-])cs1 + O[N+](=O)[O-] = CC(C)c1nc([N+](=O)[O-])c([N+](=O)[O-])s1 + O	-0.676	-0.623
CC(C)c1nc([N+](=O)[O-])cs1 + ClCl = CC(C)(Cl)c1nc([N+](=O)[O-])cs1 + Cl	-1.343	-1.291
CC(C)c1nc([N+](=O)[O-])cs1 + ClCl = CC(CCl)c1nc([N+](=O)[O-])cs1 + Cl	-1.222	-1.190
CC(C)c1nccs1 + C = CCC + Cc1nccs1	0.191	0.090
CC(C)c1nccs1 + ClCl = CC(CCl)c1nccs1 + Cl	-1.235	-1.210
CC(C)c1nccs1 + ClCl = CC(C)(Cl)c1nccs1 + Cl	-1.320	-1.271
CC(C)c1nccs1 + ClCl = CC(C)c1nc(Cl)cs1 + Cl	-1.217	-1.196
CCc1csc(Br)n1 + ClCl = ClCCc1csc(Br)n1 + Cl	-1.245	-1.207
CCc1csc(Br)n1 + Cl = CCc1csc(Cl)n1 + Br	0.051	0.051
CCc1csc(Br)n1 + ClCl = CC(Cl)c1csc(Br)n1 + Cl	-1.283	-1.239
CCc1csc(Br)n1 + ClCl = CCc1nc(Br)sc1Cl + Cl	-1.075	-1.055
CCc1csc(C#N)n1 + O[N+](=O)[O-] = CCc1nc(C#N)sc1[N+](=O)[O-] + O	-0.946	-0.877
CCc1csc(C#N)n1 + O = CCc1csc(C(N)=O)n1	-1.098	-0.612
CCc1csc(C#N)n1 + ClCl = CC(Cl)c1csc(C#N)n1 + Cl	-1.266	-1.222
CCc1csc(C#N)n1 + C = C#N + CCc1csc(C)n1	0.101	0.054
CCc1csc(C(=O)O)n1 = CCc1cscn1 + O=C=O	-0.222	-0.692
CCc1csc(C(=O)O)n1 + O[N+](=O)[O-] = CCc1nc(C(=O)O)sc1[N+](=O)[O-] + O	-0.970	-0.901
CCc1csc(C(=O)O)n1 + CO = CCc1csc(C(=O)OC)n1 + O	-0.144	-0.104
CCc1csc(C(=O)O)n1 + ClCl = CCc1nc(C(=O)O)sc1Cl + Cl	-1.069	-1.049
CCc1csc(C(C)C)n1 + C = CC + Cc1csc(C(C)C)n1	0.115	0.077
CCc1csc(C(C)C)n1 + ClCl = CC(C)c1nc(CCCl)cs1 + Cl	-1.258	-1.220
CCc1csc(C(C)C)n1 + C = CCC + CCc1csc(C)n1	0.196	0.091
CCc1csc(C(C)C)n1 + O[N+](=O)[O-] = CCc1nc(C(C)C)sc1[N+](=O)[O-] + O	-1.105	-1.032
CCc1csc(C2CC2)n1 + ClCl = ClCCc1csc(C2CC2)n1 + Cl	-1.256	-1.220
CCc1csc(C2CC2)n1 + ClCl = CCc1nc(C2CC2)sc1Cl + Cl	-1.090	-1.069
CCc1csc(C2CC2)n1 + C = CC + Cc1csc(C2CC2)n1	0.115	0.076
CCc1csc(C2CC2)n1 + [H][H] = CCc1csc(C(C)C)n1	-1.576	-1.233
CCc1csc(CC)n1 + C = CC + CCc1csc(C)n1	0.118	0.061
CCc1csc(CC)n1 + O[N+](=O)[O-] = CCc1nc(CC)c([N+](=O)[O-])s1 + O	-1.102	-1.031
CCc1csc(CC)n1 + ClCl = CCc1nc(CCCl)cs1 + Cl	-1.249	-1.233
CCc1csc(CC)n1 + C = CC + CCc1nc(C)cs1	0.114	0.076